Reaction enthalpies from bond strengths, computed (isolated molecules, 298.15 K, bond dissociation enthalpies in kJ/mol, ±1.8 kJ/mol):

ClC1CN1 + BrBr (bromine) -> ClC1CN1Br + Br (hydrogen bromide); broken N-H in ClC1CN1 402.9, Br-Br in BrBr (bromine) 192.5; formed N-Br in ClC1CN1Br 194.5, H-Br in Br (hydrogen bromide) 364.7; ΔH 595.4 - 559.2 = 36.2 kJ/mol